# Calculated conformers of COP(=O)(OC)OCCNC(C)=O (gas phase, atoms numbered as in the SMILES, hydrogens last, ±0.004 eV)

conformer  shape                                                                                                                      ΔE (eV)
1          C1-O2-P3-O4 -15°; O2-P3-O5-C6 83°; O2-P3-O7-C8 -48°; P3-O7-C8-C9 -87°; O7-C8-C9-N10 68°; hydrogen bond N10-H···O4 2.12 Å   0.000
2          C1-O2-P3-O4 -179°; O2-P3-O5-C6 87°; O2-P3-O7-C8 180°; P3-O7-C8-C9 99°; O7-C8-C9-N10 -71°; hydrogen bond N10-H···O4 1.97 Å  0.012
3          C1-O2-P3-O4 50°; O2-P3-O5-C6 168°; O2-P3-O7-C8 -100°; P3-O7-C8-C9 -109°; O7-C8-C9-N10 -60°                                 0.106
4          C1-O2-P3-O4 -32°; O2-P3-O5-C6 76°; O2-P3-O7-C8 83°; P3-O7-C8-C9 -81°; O7-C8-C9-N10 73°                                     0.133
5          C1-O2-P3-O4 178°; O2-P3-O5-C6 177°; O2-P3-O7-C8 -88°; P3-O7-C8-C9 -89°; O7-C8-C9-N10 -179°                                 0.140